# Computed enthalpies of isomers (gas phase, 298.15 K)

## C18H21N5 (±1 kcal/mol)

{"isomer": "CC(C)c1cc2c(CCCc3cnc(N)nn3)cccc2cn1", "relative_enthalpy_kcal_per_mol": 0.0}
{"isomer": "C(=N\\c1ccc2c(n1)CCCC2)/[C@@H]1CCCCc2ncnnc21", "relative_enthalpy_kcal_per_mol": 19.1}
{"isomer": "C[C@@H](c1ccccc1)[C@H]1CCN([C@H](C#N)Cc2cncnn2)C1", "relative_enthalpy_kcal_per_mol": 37.9}

## C9H13F (±0.2 kcal/mol)

{"isomer": "C#C[C@@H]1CCCCC[C@H]1F", "relative_enthalpy_kcal_per_mol": 0.0}
{"isomer": "C#C[C@@H]1CCCCC[C@@H]1F", "relative_enthalpy_kcal_per_mol": 1.0}

## C7H9F3O3 (±0.2 kcal/mol)

{"isomer": "CCCC(=O)/C=C(\\O)OC(F)(F)F", "relative_enthalpy_kcal_per_mol": 0.0}
{"isomer": "CCCC(=O)/C=C(/O)OC(F)(F)F", "relative_enthalpy_kcal_per_mol": 14.5}

## C10H7ClN4O4S2 (±0.3 kcal/mol)

{"isomer": "NC(=O)/C(=N/O)c1cccc(S(=O)(=O)c2nnsc2Cl)c1", "relative_enthalpy_kcal_per_mol": 0.0}
{"isomer": "NC(=O)/C(=N\\O)c1cccc(S(=O)(=O)c2nnsc2Cl)c1", "relative_enthalpy_kcal_per_mol": 1.9}

## C6H10N2O (±0.19 kcal/mol)

{"isomer": "N[C@@H]1NC(=O)[C@@H]1C1CC1", "relative_enthalpy_kcal_per_mol": 0.0}
{"isomer": "N[C@@H]1NC(=O)[C@H]1C1CC1", "relative_enthalpy_kcal_per_mol": 0.8}

## C8H14OS (±0.2 kcal/mol)

{"isomer": "C1CO[C@@H]2SCCC[C@@H]2C1", "relative_enthalpy_kcal_per_mol": 0.0}
{"isomer": "C1CO[C@@H]2SCCC[C@H]2C1", "relative_enthalpy_kcal_per_mol": 0.4}

## C3H6FN3OS (±0.4 kcal/mol)

{"isomer": "NC(=O)NC(=S)NCF", "relative_enthalpy_kcal_per_mol": 0.0}
{"isomer": "CC(=O)NNC(=S)NF", "relative_enthalpy_kcal_per_mol": 79.7}

## C9H12BN7O6 (±0.3 kcal/mol)

{"isomer": "O=C(O[C@@H](O)[C@@H](O)c1cccnn1)n1nnc(CNB(O)O)n1", "relative_enthalpy_kcal_per_mol": 0.0}
{"isomer": "O=C(O[C@@H](O)[C@H](O)c1cccnn1)n1nnc(CNB(O)O)n1", "relative_enthalpy_kcal_per_mol": 3.8}